Tautomeric equilibria (computed, gas phase, 298.15 K, ±0.5 kcal/mol):

tautomer A: tautomer B | ΔH (A to B) (kcal/mol) | ΔG (A to B) (kcal/mol) | B at equilibrium (%)
- CCC1CC(N(C)C)=C(O)O1: CCC1CC(N(C)C)C(=O)O1 | -22.6 | -22.3 | >99